Relaxed molecules, calculated positions (Å). Atoms in the order of the SMILES, hydrogens last

NC(=S)CS:

10
NC(=S)CS
N 1.247 -0.485 0.547
C 0.422 0.561 0.465
S 0.816 2.086 0.937
C -0.975 0.264 -0.045
S -1.172 -1.208 -1.087
H 0.970 -1.378 0.171
H 2.177 -0.340 0.898
H -1.353 1.144 -0.554
H -1.613 0.086 0.821
H -0.520 -0.729 -2.152

C/C=C\C(=O)OO:

13
C/C=C\C(=O)OO
C -0.563 0.762 -1.754
C -0.799 1.151 -0.334
C -0.356 0.551 0.777
C 0.479 -0.657 0.803
O 0.911 -1.317 -0.114
O 0.732 -0.990 2.090
O 1.539 -2.172 2.149
H -0.167 1.617 -2.304
H 0.116 -0.075 -1.848
H -1.514 0.504 -2.221
H -1.414 2.031 -0.183
H -0.612 0.949 1.748
H 1.646 -2.353 1.191

OCC[C@H]1C=C[C@H](CCl)C=C1:

24
OCC[C@H]1C=C[C@H](CCl)C=C1
O 1.344 1.268 2.245
C 1.952 0.050 1.844
C 2.366 0.035 0.382
C 1.196 -0.044 -0.618
C 0.391 -1.293 -0.417
C -0.929 -1.319 -0.229
C -1.793 -0.094 -0.233
C -2.838 -0.149 -1.345
Cl -4.010 -1.473 -1.094
C -0.989 1.163 -0.403
C 0.333 1.182 -0.587
H 0.543 1.378 1.727
H 2.836 -0.054 2.471
H 1.293 -0.797 2.056
H 3.012 -0.833 0.217
H 2.962 0.926 0.176
H 1.657 -0.093 -1.613
H 0.942 -2.226 -0.414
H -1.433 -2.267 -0.086
H -2.347 -0.042 0.712
H -3.416 0.771 -1.379
H -2.366 -0.317 -2.310
H -1.538 2.097 -0.391
H 0.836 2.134 -0.712